# Deprotonation enthalpies of CC(=O)NC=O (calculated, gas phase, 298.15 K, ±0.018 eV)

| ion formed | atom | deprotonation enthalpy (eV) |
| --- | --- | --- |
| [CH2-]C(=O)NC=O | C | 15.480 |